Relaxed molecules, computed positions (Å). Atoms in no particular order

atom x y z
H1 -0.64 2.73 -2.06
C2 -0.26 -0.33 0.62
N3 -0.87 0.95 0.68
H4 -1.04 -3.56 -0.12
H5 1.62 1.77 -0.48
C6 1.60 -1.81 1.07
C7 -1.51 1.40 -0.57
H8 -2.19 2.20 -0.32
C9 -1.01 -1.43 0.21
C10 -0.34 1.90 -1.43
C11 -0.46 -2.71 0.20
O12 0.08 1.98 0.91
H13 2.61 -1.97 1.40
H14 1.62 0.31 1.43
H15 0.88 3.38 -0.33
H16 -2.05 -1.30 -0.08
F17 1.38 -4.10 0.62
H18 -2.06 0.58 -1.03
C19 0.68 2.31 -0.36
C20 1.05 -0.53 1.07
H21 0.05 1.11 -2.05
C22 0.84 -2.87 0.63

Bonds of each atom but hydrogen, with their lengths:
C2: N3 1.42, C9 1.39, C20 1.40
N3: C2 1.42, C7 1.47, O12 1.42
C6: H13 1.07, C20 1.39, C22 1.38
C7: N3 1.47, H8 1.08, C10 1.54, H18 1.09
C9: C2 1.39, C11 1.39, H16 1.09
C10: H1 1.08, C7 1.54, C19 1.53, H21 1.08
C11: H4 1.08, C9 1.39, C22 1.38
O12: N3 1.42, C19 1.44
F17: C22 1.34
C19: H5 1.09, C10 1.53, O12 1.44, H15 1.09
C20: C2 1.40, C6 1.39, H14 1.08
C22: C6 1.38, C11 1.38, F17 1.34

Aromatic bonds: C2:C9, C2:C20, C6:C20, C6:C22, C9:C11, C11:C22

SMILES: Fc1ccc(N2CCCO2)cc1

Atoms in the order of the SMILES: F17, C22, C11, C9, C2, N3, C7, C10, C19, O12, C20, C6


atom x y z
O1 2.07 4.03 2.57
C2 -1.55 -3.77 -1.51
O3 3.30 2.78 1.17
O4 -1.38 0.88 0.85
H5 -1.15 -2.20 -2.82
H6 0.12 -0.22 -1.60
C7 2.24 3.04 1.68
H8 -1.43 -4.54 -2.26
H9 1.83 0.99 0.06
H10 -1.87 -1.76 0.14
H11 2.94 4.44 2.68
H12 -1.80 -4.09 -0.51
C13 -0.24 -0.61 -0.64
C14 0.93 1.30 0.57
H15 0.55 -1.27 -0.28
C16 -0.34 0.55 0.31
H17 -2.31 -0.66 -1.15
H18 0.08 2.65 1.94
C19 -1.55 -1.37 -0.82
C20 -1.40 -2.48 -1.81
C21 0.97 2.32 1.42

Bonds of each atom but hydrogen, with their lengths:
O1: C7 1.34, H11 0.97
C2: H8 1.08, H12 1.08, C20 1.33
O3: C7 1.20
O4: C16 1.22
C7: O1 1.34, O3 1.20, C21 1.48
C13: H6 1.10, H15 1.09, C16 1.50, C19 1.53
C14: H9 1.08, C16 1.50, C21 1.33
C16: O4 1.22, C13 1.50, C14 1.50
C19: H10 1.08, C13 1.53, H17 1.09, C20 1.49
C20: C2 1.33, H5 1.08, C19 1.49
C21: C7 1.48, C14 1.33, H18 1.08

Double bonds: C2=C20, O3=C7, O4=C16, C14=C21

SMILES: C=CCCC(=O)/C=C/C(=O)O

Atoms in the order of the SMILES: C2, C20, C19, C13, C16, O4, C14, C21, C7, O3, O1